**Calculated bonds broken and formed (isolated molecules, 298.15 K, bond dissociation enthalpies in kJ/mol, ±1.9 kJ/mol)**

COCC(N)CO + S -> NS + COCCCO: ΔH 51 kJ/mol
  broken: N-C in COCC(N)CO 373, S-H in S 380
  formed: N-S in NS 279, C-H in COCCCO 423

OC(S)OC(F)(F)F + [H][H] -> OCOC(F)(F)F + S: ΔH -55 kJ/mol
  broken: C-S in OC(S)OC(F)(F)F 303, H-H in [H][H] 435
  formed: C-H in OCOC(F)(F)F 413, S-H in S 380